# Calculated conformers (gas phase, atoms numbered as in the SMILES, hydrogens last, ±0.1 kcal/mol)

## C=CC/C=C\[C@H](O)c1ccc(C#N)cc1

| conformer | shape | relative energy (kcal/mol) |
| --- | --- | --- |
| 1 | C1-C2-C3-C4 9°; C2-C3-C4-C5 -104°; C4-C5-C6-O7 -123°; C5-C6-O7-H24 49°; C5-C6-C8-C9 -77° | 0.00 |
| 2 | C1-C2-C3-C4 123°; C2-C3-C4-C5 -104°; C4-C5-C6-O7 -123°; C5-C6-O7-H24 51°; C5-C6-C8-C9 -67° | 0.37 |
| 3 | C1-C2-C3-C4 11°; C2-C3-C4-C5 -101°; C4-C5-C6-O7 -130°; C5-C6-O7-H24 -177°; C5-C6-C8-C9 -95° | 0.76 |
| 4 | C1-C2-C3-C4 -114°; C2-C3-C4-C5 -111°; C4-C5-C6-O7 -114°; C5-C6-O7-H24 47°; C5-C6-C8-C9 121° | 0.93 |
| 5 | C1-C2-C3-C4 -117°; C2-C3-C4-C5 -113°; C4-C5-C6-O7 -122°; C5-C6-O7-H24 47°; C5-C6-C8-C9 -82° | 0.93 |

## CC(C)(C)CC(N)(N)O

| conformer | shape | relative energy (kcal/mol) |
| --- | --- | --- |
| 1 | C1-C2-C5-C6 78°; C2-C5-C6-N7 -167°; C5-C6-N7-H21 -177°; C5-C6-N8-H23 66°; C5-C6-O9-H25 169° | 0.00 |
| 2 | C1-C2-C5-C6 -168°; C2-C5-C6-N7 -176°; C5-C6-N7-H21 -51°; C5-C6-N8-H23 -175°; C5-C6-O9-H25 162° | 0.67 |
| 3 | C1-C2-C5-C6 167°; C2-C5-C6-N7 167°; C5-C6-N7-H21 178°; C5-C6-N8-H23 62°; C5-C6-O9-H25 170° | 1.05 |
| 4 | C1-C2-C5-C6 76°; C2-C5-C6-N7 -50°; C5-C6-N7-H21 -172°; C5-C6-N8-H23 -67°; C5-C6-O9-H25 -71° | 1.20 |
| 5 | C1-C2-C5-C6 -70°; C2-C5-C6-N7 173°; C5-C6-N7-H21 180°; C5-C6-N8-H23 61°; C5-C6-O9-H25 172° | 1.21 |